## Vibrations (calculated, gas phase, harmonic)

### O=C(/C=C\Br)C[N+](=O)[O-], C4H4BrNO3

Harmonic vibrations (cm^-1): 34, 68, 83, 103, 174, 247, 300, 477, 481, 553, 602, 644, 674, 754, 783, 879, 969, 970, 1002, 1149, 1217, 1257, 1345, 1379, 1412, 1441, 1627, 1638, 1745, 3104, 3175, 3175, 3222
Zero-point energy: 2.274 eV
Entropy at 298.15 K (vibrations below 60 cm^-1 counted as 60): 410.6 J/(mol K)
Rotational constants (GHz): 2.154, 0.556, 0.475

### COC(=O)CC(=O)C(=O)C[N+](=O)[O-], C6H7NO6

Harmonic vibrations (cm^-1): 21, 26, 49, 56, 82, 118, 134, 150, 174, 216, 245, 324, 357, 404, 463, 515, 556, 591, 618, 653, 721, 754, 875, 912, 927, 972, 997, 1030, 1044, 1185, 1187, 1200, 1216, 1243, 1290, 1368, 1381, 1410, 1443, 1446, 1483, 1498, 1508, 1625, 1774, 1785, 1793, 3073, 3084, 3104, 3148, 3160, 3176, 3192
Zero-point energy: 3.828 eV
Entropy at 298.15 K (vibrations below 60 cm^-1 counted as 60): 493.6 J/(mol K)
Rotational constants (GHz): 1.520, 0.421, 0.369

### CC#C[C@H]1CC[C@@H](CO)CC1, C10H16O

Harmonic vibrations (cm^-1): 16, 45, 83, 112, 144, 201, 226, 241, 277, 302, 333, 356, 414, 436, 441, 529, 555, 608, 762, 799, 811, 870, 916, 953, 956, 979, 1048, 1057, 1058, 1068, 1093, 1099, 1108, 1132, 1160, 1173, 1194, 1220, 1269, 1293, 1314, 1329, 1343, 1365, 1374, 1386, 1391, 1399, 1413, 1420, 1426, 1483, 1489, 1493, 1494, 1494, 1502, 1512, 2310, 2994, 3008, 3015, 3023, 3027, 3028, 3045, 3046, 3064, 3071, 3087, 3089, 3092, 3119, 3120, 3854
Zero-point energy: 6.569 eV
Entropy at 298.15 K (vibrations below 60 cm^-1 counted as 60): 452.3 J/(mol K)
Rotational constants (GHz): 1.660, 0.600, 0.547

### Nc1ccc(CC(=O)O/N=C/CC(=O)O)cc1, C11H12N2O4

Harmonic vibrations (cm^-1): 52, 61, 81, 86, 99, 105, 129, 141, 190, 234, 271, 324, 336, 350, 365, 380, 412, 424, 456, 501, 514, 524, 579, 619, 652, 680, 688, 724, 749, 780, 818, 829, 832, 855, 873, 884, 919, 948, 970, 975, 982, 1006, 1037, 1101, 1108, 1148, 1165, 1204, 1215, 1227, 1266, 1276, 1288, 1302, 1310, 1349, 1364, 1369, 1415, 1463, 1465, 1475, 1559, 1638, 1654, 1671, 1686, 1809, 1821, 3064, 3074, 3129, 3149, 3160, 3167, 3177, 3183, 3194, 3534, 3546, 3634
Zero-point energy: 6.124 eV
Entropy at 298.15 K (vibrations below 60 cm^-1 counted as 60): 522.7 J/(mol K)
Rotational constants (GHz): 0.725, 0.411, 0.316

### Nc1ccc(CC(=O)O/N=C\CC(=O)O)cc1, C11H12N2O4

Harmonic vibrations (cm^-1): 27, 35, 46, 68, 82, 102, 113, 140, 178, 200, 276, 285, 288, 337, 393, 405, 419, 424, 469, 484, 518, 553, 600, 622, 631, 655, 686, 710, 732, 742, 815, 836, 842, 844, 866, 894, 925, 942, 952, 973, 980, 994, 1035, 1047, 1092, 1131, 1146, 1190, 1204, 1225, 1248, 1265, 1304, 1311, 1334, 1344, 1351, 1364, 1400, 1460, 1471, 1478, 1559, 1632, 1657, 1675, 1694, 1812, 1843, 3072, 3074, 3124, 3133, 3171, 3174, 3186, 3189, 3199, 3568, 3671, 3692
Zero-point energy: 6.113 eV
Entropy at 298.15 K (vibrations below 60 cm^-1 counted as 60): 533.8 J/(mol K)
Rotational constants (GHz): 0.692, 0.388, 0.303

### CCC(=O)/C=C(/O)c1ccc([N+](=O)[O-])cc1, C11H11NO4

Harmonic vibrations (cm^-1): 27, 33, 47, 62, 73, 125, 158, 167, 202, 219, 252, 282, 306, 338, 409, 418, 444, 486, 519, 550, 556, 624, 627, 662, 688, 707, 769, 777, 800, 839, 848, 870, 880, 920, 987, 996, 1021, 1034, 1044, 1091, 1121, 1128, 1134, 1167, 1200, 1238, 1283, 1286, 1326, 1343, 1380, 1386, 1422, 1435, 1463, 1465, 1500, 1508, 1537, 1584, 1638, 1656, 1668, 1751, 3025, 3057, 3060, 3134, 3138, 3139, 3213, 3226, 3239, 3240, 3804
Zero-point energy: 5.626 eV
Entropy at 298.15 K (vibrations below 60 cm^-1 counted as 60): 520.0 J/(mol K)
Rotational constants (GHz): 1.025, 0.255, 0.215